## Computed bond dissociation enthalpies (isolated molecules, 298.15 K, some bonds left out, ±0.5 kcal/mol)

### FC(F)CC(=S)S

bond,radicals formed,bond dissociation enthalpy (kcal/mol)
C-F,fluorine atom ([F]) + F[CH]CC(=S)S,120.6
C-H,F[C](F)CC(=S)S + hydrogen atom ([H]),102.4
C-H,FC(F)[CH]C(=S)S + hydrogen atom ([H]),89.1
C-C,[CH2]C(F)F + S=[C]S,81.1
C-C,F[CH]F + [CH2]C(=S)S,79.9
S-H,FC(F)CC([S])=S + hydrogen atom ([H]),79.0
C-S,FC(F)C[C]=S + sulfanyl radical ([SH]),74.1

### CNC(=O)CF

bond,radicals formed,bond dissociation enthalpy (kcal/mol)
N-H,C[N]C(=O)CF + hydrogen atom ([H]),111.2
C-F,[CH2]C(=O)NC + fluorine atom ([F]),108.9
C-N,C[NH] + O=[C]CF,100.3
C-N,methyl radical ([CH3]) + [NH]C(=O)CF,99.1
C-H,CNC(=O)[CH]F + hydrogen atom ([H]),95.6
C-H,[CH2]NC(=O)CF + hydrogen atom ([H]),93.9
C-C,CN[C]=O + [CH2]F,89.3

### N#CCC(=S)OCF

bond,radicals formed,bond dissociation enthalpy (kcal/mol)
C-F,[CH2]OC(=S)CC#N + fluorine atom ([F]),113.5
C-C,[C]#N + [CH2]C(=S)OCF,104.4
C-H,N#CCC(=S)O[CH]F + hydrogen atom ([H]),101.5
C-O,N#CC[C]=S + [O]CF,89.5
C-H,N#C[CH]C(=S)OCF + hydrogen atom ([H]),84.2
C-C,[CH2]C#N + FCO[C]=S,79.6
C-O,N#CCC([O])=S + [CH2]F,67.7

### COC(=O)CCC(=O)O

bond,radicals formed,bond dissociation enthalpy (kcal/mol)
O-H,COC(=O)CCC([O])=O + hydrogen atom ([H]),110.5
C-O,COC(=O)CC[C]=O + hydroxyl radical ([OH]),110.2
C-O,methoxy radical (C[O]) + O=[C]CCC(=O)O,101.4
C-H,[CH2]OC(=O)CCC(=O)O + hydrogen atom ([H]),99.7
C-H,COC(=O)[CH]CC(=O)O + hydrogen atom ([H]),96.1
C-H,COC(=O)C[CH]C(=O)O + hydrogen atom ([H]),95.6
C-C,CO[C]=O + [CH2]CC(=O)O,94.7
C-C,[CH2]CC(=O)OC + O=[C]O,94.0
C-O,methyl radical ([CH3]) + [O]C(=O)CCC(=O)O,88.9
C-C,[CH2]C(=O)OC + [CH2]C(=O)O,83.6

### N#CCC1CCO1

bond,radicals formed,bond dissociation enthalpy (kcal/mol)
C-C,[C]#N + [CH2]C1CCO1,120.9
C-H,N#CCC1[CH]CO1 + hydrogen atom ([H]),102.4
C-H,N#CCC1C[CH]O1 + hydrogen atom ([H]),96.3
C-H,N#CC[C]1CCO1 + hydrogen atom ([H]),95.0
C-H,N#C[CH]C1CCO1 + hydrogen atom ([H]),94.2
C-C,[CH2]C#N + [CH]1CCO1,81.8

### CN(C)C1CC([N+](=O)[O-])C(=O)O1

bond,radicals formed,bond dissociation enthalpy (kcal/mol)
C-H,CN(C)C1[CH]C([N+](=O)[O-])C(=O)O1 + hydrogen atom ([H]),99.1
C-H,CN(C)C1C[C]([N+](=O)[O-])C(=O)O1 + hydrogen atom ([H]),96.0
C-H,CN(C)[C]1CC([N+](=O)[O-])C(=O)O1 + hydrogen atom ([H]),95.1
C-H,[CH2]N(C)C1CC([N+](=O)[O-])C(=O)O1 + hydrogen atom ([H]),94.3
C-N,C[N]C + O=C1O[CH]CC1[N+](=O)[O-],84.9
C-N,methyl radical ([CH3]) + C[N]C1CC([N+](=O)[O-])C(=O)O1,82.3
C-N,CN(C)C1C[CH]C(=O)O1 + O=[N+][O-],50.4

### O=C(c1cncc(CCO)c1)c1conn1

bond,radicals formed,bond dissociation enthalpy (kcal/mol)
C-H,O=C(c1[c]c(CCO)cnc1)c1conn1 + hydrogen atom ([H]),109.8
C-H,O=C(c1[c]ncc(CCO)c1)c1conn1 + hydrogen atom ([H]),107.3
C-H,O=C(c1cn[c]c(CCO)c1)c1conn1 + hydrogen atom ([H]),107.0
C-C,O=[C]c1cncc(CCO)c1 + [c]1conn1,106.1
O-H,[O]CCc1cncc(C(=O)c2conn2)c1 + hydrogen atom ([H]),105.5
C-C,O=C(c1c[c]cnc1)c1conn1 + [CH2]CO,104.6
C-C,O=[C]c1conn1 + OCCc1c[c]cnc1,99.5
C-H,O=C(c1cncc(C[CH]O)c1)c1conn1 + hydrogen atom ([H]),95.5
C-O,[CH2]Cc1cncc(C(=O)c2conn2)c1 + hydroxyl radical ([OH]),95.1
C-H,O=C(c1cncc([CH]CO)c1)c1conn1 + hydrogen atom ([H]),89.6
C-C,[CH2]c1cncc(C(=O)c2conn2)c1 + [CH2]O,75.8

### C#CC(=N)Cc1ccc(C(F)(F)F)cc1

bond,radicals formed,bond dissociation enthalpy (kcal/mol)
C-H,[C]#CC(=N)Cc1ccc(C(F)(F)F)cc1 + hydrogen atom ([H]),132.7
C-C,[C]#C + N=[C]Cc1ccc(C(F)(F)F)cc1,123.4
C-F,C#CC(=N)Cc1ccc([C](F)F)cc1 + fluorine atom ([F]),119.3
C-H,C#CC(=N)Cc1c[c]c(C(F)(F)F)cc1 + hydrogen atom ([H]),114.1
C-H,C#CC(=N)Cc1[c]cc(C(F)(F)F)cc1 + hydrogen atom ([H]),113.5
C-C,C#CC(=N)Cc1cc[c]cc1 + F[C](F)F,110.9
C-C,C#CC([CH2])=N + FC(F)(F)c1cc[c]cc1,94.1
N-H,C#CC(=[N])Cc1ccc(C(F)(F)F)cc1 + hydrogen atom ([H]),93.6
C-H,C#CC(=N)[CH]c1ccc(C(F)(F)F)cc1 + hydrogen atom ([H]),83.3
C-C,C#C[C]=N + [CH2]c1ccc(C(F)(F)F)cc1,74.4